# Geometry and vibrations (calculated, gas phase, Å, at the energy minimum)

## N[C@@H](C(=O)O)C(F)F, C3H5F2NO2

Frequencies (harmonic, cm-1): 71, 81, 179, 258, 309, 310, 376, 506, 542, 578, 711, 781, 831, 882, 895, 986, 1091, 1136, 1170, 1228, 1246, 1292, 1392, 1409, 1418, 1430, 1670, 1847, 3085, 3154, 3514, 3566, 3610
Zero-point energy: 2.576 eV
Entropy at 298.15 K (vibrations below 60 cm^-1 counted as 60): 366.7 J/(mol K)
Rotational constants (GHz): 3.332, 1.490, 1.277

13
C3H5F2NO2
O -0.1857 -0.6721 -2.2464
N 0.8622 0.6404 0.9117
C -0.1571 0.3742 -0.0893
H -0.6424 1.3113 -0.3650
H 2.0456 0.4312 -0.6151
F -0.6642 -1.6888 0.8963
H -1.9238 -0.8726 -0.4168
F -1.9479 0.0089 1.3799
O 1.7849 0.0186 -1.4603
C 0.4698 -0.1651 -1.3794
H 0.5729 1.3758 1.5394
H 1.0302 -0.1879 1.4696
C -1.2446 -0.5738 0.3754

## N[C@@H](C(=O)O)[C@H]1CO1, C4H7NO3

Frequencies (harmonic, cm-1): 80, 89, 179, 278, 329, 348, 386, 470, 614, 649, 726, 823, 848, 861, 895, 960, 970, 1026, 1103, 1149, 1169, 1186, 1194, 1262, 1283, 1331, 1382, 1428, 1441, 1535, 1659, 1844, 3060, 3127, 3171, 3226, 3493, 3541, 3588
Zero-point energy: 3.267 eV
Entropy at 298.15 K (vibrations below 60 cm^-1 counted as 60): 361.7 J/(mol K)
Rotational constants (GHz): 3.613, 1.532, 1.361

15
C4H7NO3
H 0.9344 0.4088 2.1559
C 0.0375 0.5747 -0.9932
H 1.8624 0.2620 0.0510
C 0.7452 -1.5427 -0.0097
C -1.4079 0.7658 -0.9296
H 0.4999 0.4273 -1.9607
O -0.5021 1.8737 -0.7714
H -1.9789 0.7780 -1.8473
H -0.1457 1.3162 1.3378
H -0.4130 -1.4357 1.4266
O 1.3505 -2.1234 -0.8674
O -0.0832 -2.1479 0.8444
H -1.9432 0.4895 -0.0311
N 0.2290 0.3786 1.4332
C 0.8152 -0.0248 0.1617

## N[C@@H](C(=O)O)[N+](=O)[O-], C2H4N2O4

Frequencies (harmonic, cm-1): 40, 59, 168, 257, 301, 359, 405, 468, 556, 614, 651, 739, 796, 846, 889, 903, 1140, 1193, 1286, 1309, 1360, 1398, 1480, 1628, 1665, 1835, 3139, 3534, 3631, 3761
Zero-point energy: 2.257 eV
Entropy at 298.15 K (vibrations below 60 cm^-1 counted as 60): 368.6 J/(mol K)
Rotational constants (GHz): 3.185, 1.782, 1.432

12
C2H4N2O4
H 1.0074 -0.6571 -1.9914
N 0.8513 0.1143 -1.3605
C 0.3715 -0.3121 -0.1132
O -1.2588 -1.5923 -1.2695
C 0.0045 0.8970 0.7322
H 1.0709 -0.9604 0.4067
O 0.5464 0.8485 1.9492
O -0.6769 1.7906 0.3132
H 0.2621 1.6444 2.4180
O -1.4758 -1.3810 0.8823
H 0.2182 0.7786 -1.7847
N -0.9208 -1.1705 -0.1821

## N[C@@H](C(=O)O)c1ccc(C(F)(F)F)cc1, C9H8F3NO2

Frequencies (harmonic, cm-1): 7, 24, 51, 61, 116, 144, 205, 234, 266, 274, 314, 376, 402, 416, 418, 487, 518, 579, 585, 616, 638, 640, 675, 730, 758, 793, 831, 849, 856, 903, 907, 978, 994, 1037, 1090, 1124, 1147, 1160, 1179, 1200, 1207, 1210, 1253, 1285, 1338, 1342, 1360, 1372, 1438, 1452, 1555, 1632, 1645, 1667, 1819, 3072, 3185, 3185, 3208, 3215, 3509, 3604, 3769
Zero-point energy: 4.519 eV
Entropy at 298.15 K (vibrations below 60 cm^-1 counted as 60): 488.2 J/(mol K)
Rotational constants (GHz): 1.468, 0.267, 0.264

23
C9H8F3NO2
H -0.9798 -2.0077 0.8103
H -0.9529 -0.5245 2.5741
F 1.0046 -0.1736 -4.1379
O -1.2814 2.6083 2.0795
C 0.6354 -0.7931 -1.9000
C 1.0807 -1.1929 -3.2748
F 2.3570 -1.6061 -3.2779
N 0.6044 0.8212 2.9338
H 0.8642 1.8125 0.2471
H 1.4560 0.3132 2.7417
F 0.3469 -2.1931 -3.7712
H -0.3258 -2.6634 -1.4839
H 0.7660 1.8028 2.7469
H 1.5095 1.1622 -2.0473
C 0.6095 0.8303 -0.1284
C -1.5206 1.4324 2.0029
C -0.0919 -0.0618 0.6844
O -2.7458 0.9373 1.7690
C -0.4291 -1.3158 0.1872
H -3.3358 1.6944 1.6627
C 0.9729 0.4688 -1.4161
C -0.0647 -1.6875 -1.1027
C -0.4793 0.3360 2.1006

## N[C@@H](C(=O)O)c1ccc(Cl)cc1, C8H8ClNO2

Frequencies (harmonic, cm-1): 25, 55, 67, 141, 175, 244, 254, 299, 350, 353, 412, 414, 489, 536, 592, 636, 657, 678, 728, 767, 829, 841, 843, 900, 909, 967, 985, 1035, 1117, 1121, 1145, 1161, 1197, 1203, 1252, 1277, 1318, 1338, 1365, 1437, 1444, 1529, 1624, 1643, 1646, 1817, 3072, 3182, 3184, 3213, 3214, 3507, 3601, 3768
Zero-point energy: 4.126 eV
Entropy at 298.15 K (vibrations below 60 cm^-1 counted as 60): 440.4 J/(mol K)
Rotational constants (GHz): 1.984, 0.382, 0.376

20
C8H8ClNO2
C -0.4932 0.8166 -2.3248
O -1.3766 1.1494 2.3297
C 1.7294 0.4990 -1.4258
H -1.0843 1.7233 3.0493
C -1.0288 0.2626 -1.1665
C 0.8840 0.9288 -2.4422
N -0.2882 -2.1169 1.4632
H -2.1023 0.1725 -1.0660
H 2.7988 0.6002 -1.5372
H 0.5756 -2.0198 1.9821
C 1.1798 -0.0542 -0.2780
H -1.8774 -0.8430 0.9913
C -0.5049 0.1302 2.2745
Cl 1.5638 1.6118 -3.8796
H -1.1314 1.1541 -3.1276
C -0.2026 -0.1801 -0.1390
H 1.8327 -0.3862 0.5186
H -0.0993 -2.6536 0.6283
C -0.7950 -0.8015 1.1162
O 0.4201 0.0069 3.0335

## N[C@@H](C(=O)O)c1ccc(F)cc1, C8H8FNO2

Frequencies (harmonic, cm-1): 26, 56, 77, 159, 194, 251, 271, 329, 385, 419, 421, 440, 511, 568, 600, 637, 672, 706, 739, 814, 832, 847, 850, 900, 911, 961, 980, 1034, 1110, 1142, 1160, 1178, 1203, 1251, 1266, 1280, 1322, 1338, 1367, 1439, 1454, 1549, 1645, 1646, 1656, 1818, 3072, 3184, 3185, 3216, 3217, 3508, 3602, 3770
Zero-point energy: 4.164 eV
Entropy at 298.15 K (vibrations below 60 cm^-1 counted as 60): 429.4 J/(mol K)
Rotational constants (GHz): 2.023, 0.507, 0.496

20
C8H8FNO2
C -0.6855 1.0293 -0.9992
O 1.2852 -1.9526 -1.7891
H -2.3492 -0.1809 2.2704
F -3.8508 1.2233 0.7166
H 1.7802 0.4009 -1.3395
C 1.6298 -1.5570 -0.5535
C 0.0584 0.2744 -0.0981
H 2.4893 -0.3425 1.3698
H 1.3316 -2.9170 -1.7933
H 0.0235 -0.7607 1.7841
H -0.2268 1.3695 -1.9179
N 2.4640 0.3524 0.6340
H -2.5998 1.9495 -1.4179
C -2.5738 0.9097 0.4465
O 1.9490 -2.3186 0.3213
C 1.5143 -0.0565 -0.3863
H 2.1831 1.2338 1.0402
C -2.0118 1.3571 -0.7331
C -1.8665 0.1502 1.3632
C -0.5441 -0.1643 1.0819